**Calculated enthalpies of isomers (gas phase, 298.15 K, machine-learned potential, ±1.1 kJ/mol)**

**C14H18ClN3O2S**

isomer: relative enthalpy (kJ/mol)
CS[C@@H]1Nc2c(CC[C@H](N)[C@@H]3N[C@H]3C(=O)O)cc(Cl)cc21: 0
CS[C@@H]1Nc2c(CC[C@@H](N)[C@@H]3N[C@H]3C(=O)O)cc(Cl)cc21: 8
CS[C@@H]1Nc2c(CC[C@@H](N)[C@@H]3N[C@@H]3C(=O)O)cc(Cl)cc21: 22
CS[C@@H]1Nc2c(CC[C@H](N)[C@@H]3N[C@@H]3C(=O)O)cc(Cl)cc21: 26

**C11H19NS**

C1CC[C@@]23CSCN[C@H]2CC[C@H]3C1: 0
C1CC[C@@]23CSCN[C@@H]2CC[C@H]3C1: 4
C1CC[C@@]23CSCN[C@@H]2CC[C@@H]3C1: 10
C1CC[C@@]23CSCN[C@H]2CC[C@@H]3C1: 81